# Enthalpies of isomers (calculated, gas phase, 298.15 K)

## C11H8F4O (±0.7 kcal/mol)

isomer                               relative enthalpy (kcal/mol)
O=C(/C=C/F)Cc1ccc(C(F)(F)F)cc1       0.0
O=C(/C=C/C(F)(F)F)Cc1ccc(F)cc1       0.1
O=C[C@@H](/C=C\F)c1ccc(C(F)(F)F)cc1  7.1
C=C(/C=C/OC(F)(F)F)c1ccc(F)cc1       10.3

## C7H8F3NO2 (±0.2 kcal/mol)

isomer                               relative enthalpy (kcal/mol)
CC(=O)C[C@@H]1NC(=O)[C@H]1C(F)(F)F   0.0
CC(=O)C[C@@H]1NC(=O)[C@@H]1C(F)(F)F  0.9

## C9H16OSi (±0.2 kcal/mol)

isomer                             relative enthalpy (kcal/mol)
O=C1[C@H](C2CCC2)CC[C@@H]1[SiH3]   0.0
O=C1[C@@H]([SiH3])CC[C@@H]1C1CCC1  0.1

## C12H13NO2 (±0.7 kcal/mol)

isomer                         relative enthalpy (kcal/mol)
CC(C)c1cc2cccc(C(=O)O)c2[nH]1  0.0
CC(C)c1cccc2cc(C(=O)O)[nH]c12  4.0
CCc1cccc2cc(C(=O)OC)[nH]c12    14.8
CCc1cccc2cc(OC(C)=O)[nH]c12    17.9

## C7H6ClNO3 (±0.5 kcal/mol)

isomer                      relative enthalpy (kcal/mol)
Nc1cc(Cl)c(O)c(C(=O)O)c1    0.0
O=[N+]([O-])OCc1ccc(Cl)cc1  110.2
O=[N+]([O-])Oc1cccc(CCl)c1  111.8

## C10H12O2S (±0.2 kcal/mol)

isomer                       relative enthalpy (kcal/mol)
C/C(=C\Oc1ccccc1)[S@@](C)=O  0.0
C/C(=C/Oc1ccccc1)[S@@](C)=O  1.9

## C13H19ClF2O4 (±0.3 kcal/mol)

isomer                                                   relative enthalpy (kcal/mol)
C[C@@]1(COC(=O)[C@@H]2CC[C@H](Cl)C2)C[C@H](C(F)F)OCO1    0.0
C[C@@]1(COC(=O)[C@@H]2CC[C@H](Cl)C2)C[C@@H](C(F)F)OCO1   1.2
C[C@@]1(COC(=O)[C@H]2CC[C@@H](Cl)C2)C[C@@H](C(F)F)OCO1   1.3
C[C@@]1(COC(=O)[C@@H]2CC[C@@H](Cl)C2)C[C@@H](C(F)F)OCO1  2.0

## C8H7ClO2 (±0.5 kcal/mol)

isomer                        relative enthalpy (kcal/mol)
Cc1cc(C(=O)O)ccc1Cl           0.0
Cc1cc(Cl)ccc1C(=O)O           2.2
O=C(O)c1ccc(CCl)cc1           3.4
O=C(O)c1cccc(CCl)c1           3.4
CC(=O)Oc1cccc(Cl)c1           14.4
CC(=O)Oc1ccccc1Cl             14.8
O=COCc1ccc(Cl)cc1             19.5
O=C(CO)c1cccc(Cl)c1           23.0
O=Cc1cc(Cl)cc(CO)c1           28.4
O=CCOc1cccc(Cl)c1             39.0
O[C@@H]1O[C@@H]1c1ccc(Cl)cc1  43.8
O=C[C@@H](/C=C\Cl)c1ccco1     58.0